Conformers (calculated, isolated molecules, atoms numbered as in the SMILES, hydrogens last, machine-learned potential, ±0.1 kcal/mol)

N[C@H](CF)c1ccc(C(F)(F)F)cc1:

conformer: shape | ΔE (kcal/mol)
1: H15-N1-C2-C3 -173°; N1-C2-C3-F4 62°; N1-C2-C5-C6 -149°; C7-C8-C9-F10 -146° | 0.00
2: H15-N1-C2-C3 173°; N1-C2-C3-F4 174°; N1-C2-C5-C6 -145°; C7-C8-C9-F10 -90° | 1.77
3: H15-N1-C2-C3 56°; N1-C2-C3-F4 -62°; N1-C2-C5-C6 -133°; C7-C8-C9-F10 -17° | 1.78
4: H15-N1-C2-C3 -51°; N1-C2-C3-F4 57°; N1-C2-C5-C6 -123°; C7-C8-C9-F10 -145° | 2.46
5: H15-N1-C2-C3 75°; N1-C2-C3-F4 179°; N1-C2-C5-C6 -116°; C7-C8-C9-F10 92° | 2.86

CC(=O)Oc1ccc2ccc(N)cc2n1:

1: C1-C2-O4-C5 179°; C2-O4-C5-C6 71°; C10-C11-N12-H23 -30° | 0.00
2: C1-C2-O4-C5 -30°; C2-O4-C5-C6 147°; C10-C11-N12-H23 161° | 1.93
3: C1-C2-O4-C5 28°; C2-O4-C5-C6 -144°; C10-C11-N12-H23 161° | 2.02

C=C/C=C(\OC(C)=O)C(=O)Br:

1: C1-C2-C3-C4 179°; C3-C4-O5-C6 -116°; C4-O5-C6-C7 -171°; C3-C4-C9-O10 -173° | 0.00
2: C1-C2-C3-C4 -19°; C3-C4-O5-C6 -117°; C4-O5-C6-C7 -171°; C3-C4-C9-O10 -173° | 3.27
3: C1-C2-C3-C4 -18°; C3-C4-O5-C6 -112°; C4-O5-C6-C7 -173°; C3-C4-C9-O10 12° | 3.67
4: C1-C2-C3-C4 178°; C3-C4-O5-C6 -109°; C4-O5-C6-C7 7°; C3-C4-C9-O10 177° | 4.86
5: C1-C2-C3-C4 178°; C3-C4-O5-C6 -99°; C4-O5-C6-C7 3°; C3-C4-C9-O10 4° | 5.21